Reaction thermochemistry, calculated (gas phase, 298.15 K, ±0.8 kcal/mol)

reaction: type | ΔH (kcal/mol)
- C=CCN=CCCl + Cl ⇌ CC(Cl)CN=CCCl: addition of hydrogen chloride to the C=C bond | -18.9
- C=CCN=CCCl + BrBr ⇌ ClCC=NCC(Br)CBr: addition of bromine to the C=C bond | -30.6
- C=CCN=CCCl + O ⇌ CC(O)CN=CCCl: addition of water to the C=C bond | -15.1
- C=CCN=CCCl + O ⇌ OCCCN=CCCl: addition of water to the C=C bond | -11.3
- C=CCC1CCC(C2CCC2)C1=O + ClCl ⇌ C=CCC1(Cl)CCC(C2CCC2)C1=O + Cl: chlorination of a saturated carbon | -30.7
- C=CCC1CCC(C2CCC2)C1=O + C ⇌ C=C + CCC1CCC(C2CCC2)C1=O: exchange of groups with methane | 5.3
- C=CCC1CCC(C2CCC2)C1=O + O ⇌ C=CCC1CCC(C2CCC2)C1(O)O: hydration of the carbonyl group | -3.4
- C=CCC1CCC(C2CCC2)C1=O + [H][H] ⇌ C=CCC1CCC(C(C)CC)C1=O: opening of the four-membered ring with hydrogen | -34.5
- COc1ccc(C(C)N=[N+]=[N-])cc1 + ClCl ⇌ COc1ccc(C(C)(Cl)N=[N+]=[N-])cc1 + Cl: chlorination of a saturated carbon | -30.5
- COc1ccc(C(C)N=[N+]=[N-])cc1 + ClCl ⇌ COc1ccc(C(C)N=[N+]=[N-])cc1Cl + Cl: chlorination of the aromatic ring | -27.5
- COc1ccc(C(C)N=[N+]=[N-])cc1 + [H][H] ⇌ COc1ccc(C(C)N)cc1 + N#N: reduction of the azide with hydrogen | -75.8
- COc1ccc(C(C)N=[N+]=[N-])cc1 + C ⇌ CC + COc1ccc(CN=[N+]=[N-])cc1: exchange of groups with methane | 5.9
- CS(=O)(=O)CC(Cl)c1ccc(C(F)(F)F)cc1 + ClCl ⇌ CS(=O)(=O)CC(Cl)(Cl)c1ccc(C(F)(F)F)cc1 + Cl: chlorination of a saturated carbon | -21.1
- CS(=O)(=O)CC(Cl)c1ccc(C(F)(F)F)cc1 + ClCl ⇌ CS(=O)(=O)CC(Cl)c1ccc(C(F)(F)F)c(Cl)c1 + Cl: chlorination of the aromatic ring | -25.7
- CS(=O)(=O)CC(Cl)c1ccc(C(F)(F)F)cc1 + C ⇌ Cc1ccc(C(Cl)CS(C)(=O)=O)cc1 + FC(F)F: exchange of groups with methane | 4.1
- CS(=O)(=O)CC(Cl)c1ccc(C(F)(F)F)cc1 + ClCl ⇌ O=S(=O)(CCl)CC(Cl)c1ccc(C(F)(F)F)cc1 + Cl: chlorination of a saturated carbon | -22.1